# Calculated molecules in contact (gas phase, best geometry found, against the relaxed molecules far apart, machine-learned potential, ±0.004 eV)

pair                                                     energy gained on contact (eV)  closest contact
NCCBr with Clc1ccccc1 (chlorobenzene)                    0.200                          H···C 2.75 Å
COC(=O)CF with C1CO1 (ethylene oxide)                    0.278                          O···H 2.49 Å
S=CCBr with S (hydrogen sulfide)                         0.142                          H···H 2.59 Å
CN (methylamine) with S=C=S (carbon disulfide)           0.106                          N···S 3.21 Å
C/N=N/CCF with COC (dimethyl ether)                      0.173                          H···O 2.38 Å
C[N+](C)(C)C (tetramethylammonium) with ClCl (chlorine)  0.174                          H···Cl 2.88 Å
CCCC (butane) with CC(C)(C)C (neopentane)                0.084                          H···H 2.43 Å
O=C(F)[C@@H]1CO1 with CCl (chloromethane)                0.181                          O···H 2.54 Å
CN (methylamine) with O=C=O (carbon dioxide)             0.157                          N···C 2.86 Å
Clc1ccc[nH]1 with COC=O (methyl formate)                 0.324                          H···O 1.94 Å
CCC(Cl)CC with CO (methanol)                             0.161                          H···H 2.32 Å
CS(=O)(=O)CF with CC(=O)O (acetic acid)                  0.430                          O···H 1.83 Å

22
NCCBr and Clc1ccccc1, energy gained on contact 0.200 eV
N -2.81 -1.42 -1.62
C -1.72 -0.61 -1.09
C -0.51 -1.48 -0.82
Br -0.86 -2.70 0.67
H -3.11 -2.08 -0.91
H -3.61 -0.83 -1.83
H -1.42 0.11 -1.86
H -1.96 -0.04 -0.19
H 0.35 -0.89 -0.51
H -0.28 -2.11 -1.66
Cl -1.18 2.74 0.83
C 0.24 1.76 0.83
C 0.41 0.79 1.81
C 1.55 0.00 1.80
C 2.52 0.18 0.81
C 2.34 1.15 -0.16
C 1.20 1.95 -0.16
H -0.36 0.66 2.56
H 1.67 -0.76 2.55
H 3.40 -0.44 0.80
H 3.09 1.30 -0.93
H 1.05 2.71 -0.92

18
COC(=O)CF and C1CO1, energy gained on contact 0.278 eV
C 1.02 -0.19 2.36
O -0.09 -0.82 1.72
C 0.12 -1.15 0.44
O 1.15 -1.01 -0.15
C -1.15 -1.74 -0.13
F -0.96 -2.09 -1.44
H 1.89 -0.83 2.33
H 0.70 -0.01 3.38
H 1.25 0.75 1.87
H -1.43 -2.62 0.44
H -1.94 -0.99 -0.07
C -0.52 1.19 -2.02
C 0.43 1.89 -1.15
O -0.78 1.33 -0.61
H -1.18 1.77 -2.65
H -0.29 0.19 -2.34
H 1.33 1.37 -0.85
H 0.45 2.97 -1.15

10
S=CCBr and S, energy gained on contact 0.142 eV
S 0.13 0.94 2.00
C 1.07 0.91 0.69
C 1.03 -0.16 -0.35
Br 0.48 0.65 -2.03
H 1.79 1.70 0.50
H 2.02 -0.57 -0.53
H 0.31 -0.94 -0.12
S -2.55 -1.40 -0.11
H -2.04 -0.71 0.93
H -2.25 -0.42 -0.97